Geometry and vibrations, computed (isolated molecules, Å, at the energy minimum)

**Cc1ccc(COCS)cc1, C9H12OS**

Frequencies (harmonic, cm-1): 19, 23, 35, 82, 164, 174, 265, 296, 314, 369, 402, 413, 454, 483, 582, 649, 688, 715, 766, 807, 820, 853, 857, 939, 965, 988, 1000, 1025, 1041, 1065, 1077, 1118, 1130, 1200, 1233, 1246, 1275, 1313, 1330, 1348, 1350, 1399, 1418, 1445, 1484, 1497, 1501, 1505, 1555, 1625, 1666, 2707, 3039, 3039, 3045, 3106, 3106, 3128, 3149, 3166, 3168, 3183, 3187
Zero-point energy: 118.6 kcal/mol
Entropy at 298.15 K (vibrations below 60 cm^-1 counted as 60): 447.2 J/(mol K)
Rotational constants (GHz): 2.164, 0.454, 0.423

23
Cc1ccc(COCS)cc1
H -2.0953 -1.9295 -2.5164
O -2.4212 -1.3156 -0.6424
C 2.7108 2.5684 0.3285
H -0.6150 -1.4754 -1.6424
C -0.6394 -0.1480 0.5467
S -1.1984 -3.6958 -1.1515
C 0.3099 1.9633 -0.1457
C -1.5879 -1.9652 -1.5587
H -1.5065 -2.0352 1.0681
C 1.6785 0.3700 1.0018
H 0.1940 2.9243 -0.6310
H 2.6853 3.1554 -0.5880
H 3.6590 2.0356 0.3670
H 2.6869 3.2650 1.1674
C -1.8146 -1.0851 0.6250
C 1.5515 1.6148 0.3921
H -2.4423 -4.1578 -1.3164
H 2.6349 0.0744 1.4137
H -1.7245 1.3777 -0.4981
C -0.7715 1.0980 -0.0680
H -2.6088 -0.6603 1.2359
H 0.7177 -1.4747 1.5386
C 0.5968 -0.5042 1.0737

**O/N=C/c1ncn[nH]1, C3H4N4O**

Frequencies (harmonic, cm-1): 103, 149, 169, 380, 419, 425, 460, 596, 697, 743, 832, 906, 952, 977, 1014, 1058, 1130, 1205, 1263, 1299, 1320, 1390, 1460, 1505, 1592, 1689, 3173, 3278, 3671, 3838
Zero-point energy: 53.9 kcal/mol
Entropy at 298.15 K (vibrations below 60 cm^-1 counted as 60): 343.1 J/(mol K)
Rotational constants (GHz): 8.419, 1.168, 1.025

12
O/N=C/c1ncn[nH]1
C -2.0689 -0.0865 1.3842
C 1.1438 -0.3445 -0.0123
H -1.0103 0.9835 -1.2545
N -2.3287 0.5827 0.2742
N -1.1387 0.5487 -0.3585
H 1.7940 -0.8880 0.6629
C -0.2361 -0.1218 0.3774
N 1.5374 0.1102 -1.1386
N -0.7941 -0.5431 1.4996
H 3.0486 0.1955 -2.2151
O 2.8762 -0.1878 -1.3520
H -2.8232 -0.2490 2.1328

**CC(C)(C)[C@H]1CCN(C#N)C1, C9H16N2**

Frequencies (harmonic, cm-1): 31, 76, 122, 132, 201, 227, 230, 266, 273, 302, 317, 350, 377, 442, 495, 523, 536, 563, 603, 767, 822, 870, 897, 950, 951, 960, 975, 999, 1012, 1039, 1040, 1114, 1126, 1173, 1198, 1215, 1239, 1264, 1272, 1282, 1303, 1318, 1347, 1370, 1385, 1404, 1405, 1407, 1434, 1489, 1491, 1493, 1497, 1513, 1516, 1525, 1529, 1537, 2271, 3010, 3022, 3024, 3027, 3037, 3055, 3067, 3099, 3100, 3103, 3105, 3106, 3110, 3112, 3118, 3131
Zero-point energy: 151.1 kcal/mol
Entropy at 298.15 K (vibrations below 60 cm^-1 counted as 60): 441.9 J/(mol K)
Rotational constants (GHz): 2.343, 0.621, 0.560

27
CC(C)(C)[C@H]1CCN(C#N)C1
H 0.5311 0.5698 -2.4717
H 0.1215 -2.7320 -0.7032
H 0.0728 1.9094 -0.4177
H -1.4722 1.0051 2.9891
C -2.4620 2.5864 0.9326
C -1.5437 0.6108 1.9782
C -0.7956 1.2758 -0.2380
H -1.4680 1.3649 -1.0903
H 1.2300 -2.3576 0.6215
H 1.4486 -0.9024 -2.7794
H 2.3540 -0.1111 0.7518
C -0.3627 -0.2510 1.5701
N -1.4658 1.7069 1.0031
C 1.0188 -2.1731 -0.4320
H 1.8515 -2.5712 -1.0130
N -3.3170 3.3743 0.8832
H -0.2975 -0.9895 -2.5371
H -1.2408 -0.8089 -0.2862
H -0.4477 -1.2662 1.9504
C -0.4036 -0.1819 0.0399
H 2.9552 -0.3212 -0.8866
H 0.5582 0.1897 1.9523
C 0.8406 -0.6815 -0.7130
C 2.1159 0.0519 -0.2987
C 0.6150 -0.4863 -2.2127
H -2.4849 0.0628 1.8786
H 2.0485 1.1258 -0.4712

**COCCOC(=O)OCCC(=O)O, C7H12O6**

Frequencies (harmonic, cm-1): 26, 32, 42, 62, 74, 89, 116, 137, 182, 222, 234, 295, 310, 338, 409, 463, 525, 529, 574, 653, 654, 700, 804, 811, 866, 902, 914, 960, 1049, 1063, 1096, 1108, 1135, 1157, 1176, 1184, 1192, 1241, 1257, 1279, 1298, 1322, 1342, 1344, 1393, 1413, 1441, 1456, 1476, 1483, 1485, 1501, 1504, 1510, 1524, 1789, 1814, 2984, 2996, 3038, 3052, 3070, 3091, 3106, 3118, 3145, 3157, 3170, 3771
Zero-point energy: 126.7 kcal/mol
Entropy at 298.15 K (vibrations below 60 cm^-1 counted as 60): 508.7 J/(mol K)
Rotational constants (GHz): 2.435, 0.252, 0.245

25
COCCOC(=O)OCCC(=O)O
O 5.0900 1.1855 1.3425
H -5.1930 -0.7912 -0.1364
H -1.5041 2.0153 -0.7085
C 3.1209 0.3808 0.3230
H -2.1734 1.3179 -2.2101
C 2.1667 -0.7946 0.3004
O -3.4078 -0.6472 -1.1807
H 1.6843 -0.9220 1.2652
O 0.0658 0.7938 0.6555
O 4.3718 -0.8392 1.9777
H 5.7663 0.9545 1.9916
C -2.8812 0.4053 -0.4114
C -1.8112 1.1002 -1.2099
H 3.5555 0.5454 -0.6634
C 4.2343 0.1466 1.3009
O 1.1728 -0.6171 -0.7195
C -4.3428 -1.4053 -0.4495
H -3.6638 1.1356 -0.1673
H 2.5998 1.2949 0.6050
H 2.6814 -1.7110 0.0323
H -2.4651 0.0320 0.5300
H -4.6955 -2.1992 -1.1005
O -0.6653 0.2603 -1.4163
C 0.1766 0.2041 -0.3905
H -3.8827 -1.8453 0.4402

**CC[C@H](N)c1cc(C=O)c(CC(=O)[C@@H]2C[C@H](N(C)C)N2)cn1, C16H24N4O2**

Frequencies (harmonic, cm-1): 13, 22, 29, 35, 50, 61, 73, 82, 115, 136, 144, 169, 183, 210, 216, 224, 236, 242, 254, 269, 272, 296, 317, 331, 379, 384, 412, 448, 458, 468, 478, 494, 528, 564, 585, 609, 634, 653, 681, 741, 780, 796, 818, 824, 846, 882, 891, 915, 922, 926, 934, 956, 968, 969, 991, 1007, 1045, 1053, 1054, 1071, 1077, 1099, 1101, 1120, 1130, 1132, 1148, 1178, 1187, 1193, 1210, 1228, 1245, 1248, 1260, 1262, 1271, 1292, 1300, 1327, 1338, 1343, 1352, 1364, 1374, 1383, 1405, 1419, 1426, 1427, 1437, 1440, 1458, 1477, 1486, 1494, 1494, 1508, 1510, 1511, 1512, 1515, 1526, 1606, 1646, 1666, 1754, 1765, 2963, 2989, 2990, 3033, 3034, 3037, 3040, 3048, 3061, 3079, 3089, 3090, 3100, 3106, 3110, 3119, 3125, 3132, 3142, 3167, 3196, 3483, 3527, 3567
Zero-point energy: 245.9 kcal/mol
Entropy at 298.15 K (vibrations below 60 cm^-1 counted as 60): 664.1 J/(mol K)
Rotational constants (GHz): 0.498, 0.126, 0.111

46
CC[C@H](N)c1cc(C=O)c(CC(=O)[C@@H]2C[C@H](N(C)C)N2)cn1
C -0.3786 0.1242 3.2154
N -0.1471 2.1477 -3.1403
C 0.8809 -0.4915 -4.0269
C -0.7502 1.2992 -4.2153
H 0.2407 -1.0446 -3.3437
H -2.8154 0.7441 -3.5193
C 0.0004 0.3684 0.8563
C -1.7828 0.8004 -3.1927
H 1.4083 -1.2170 -4.6436
H 2.2527 -0.9796 4.1693
H 0.4741 0.4928 -1.2285
H -0.6956 -1.6297 5.1127
H -1.2358 1.9080 -4.9825
H -2.1614 -2.9671 3.8556
H -2.0901 2.8535 -2.4584
C 0.1026 1.1327 -0.4290
C 1.0632 -2.7434 4.6115
H -1.4963 -0.1361 -2.7209
C 0.1370 -1.0210 0.8290
H 3.0148 -2.1011 5.2912
H 0.9295 -3.4511 5.4294
N 0.0866 0.3615 -4.8962
H 1.4313 -3.3077 3.7512
H -0.9406 -3.7782 3.1692
N 0.0360 -1.8144 1.8905
C -0.2676 0.9475 2.0984
C -1.2119 1.7588 -0.8673
H 0.3402 1.6346 -6.5348
H -0.2151 3.0432 1.3949
C 0.9457 1.0308 -5.8607
H 1.4767 0.2864 -6.4509
H 1.6172 0.0730 -3.4424
C 2.0627 -1.6628 4.9970
H 0.8255 1.9515 -0.3698
C -0.4165 2.4178 2.2762
C -1.3821 2.0312 -2.3427
C -0.2237 -1.2481 3.0778
H 0.3450 -1.5144 -0.1151
O -2.0997 2.0154 -0.0849
H -0.5853 0.5704 4.1787
N -1.2250 -3.3138 4.0246
H 1.6916 1.6789 -5.3795
C -0.3169 -2.1941 4.2571
H 0.1000 3.0912 -3.4091
H 1.6942 -1.0722 5.8368
O -0.7190 2.9245 3.3314

**CC[C@H](N)c1cc(C=O)c(CC(=O)[C@@H]2C[C@@H](N(C)C)N2)cn1, C16H24N4O2**

Frequencies (harmonic, cm-1): 20, 23, 30, 43, 61, 76, 80, 88, 108, 114, 140, 160, 174, 190, 218, 224, 240, 243, 260, 263, 267, 306, 334, 346, 361, 380, 402, 421, 442, 457, 479, 512, 560, 580, 581, 635, 672, 688, 711, 766, 776, 781, 808, 818, 851, 867, 895, 905, 918, 934, 951, 956, 966, 979, 996, 1013, 1022, 1033, 1068, 1070, 1076, 1084, 1111, 1118, 1144, 1148, 1153, 1166, 1190, 1196, 1218, 1224, 1232, 1251, 1261, 1265, 1286, 1295, 1304, 1313, 1332, 1340, 1352, 1363, 1384, 1396, 1410, 1415, 1424, 1425, 1439, 1440, 1456, 1476, 1484, 1491, 1494, 1505, 1508, 1511, 1516, 1526, 1526, 1604, 1644, 1659, 1753, 1770, 2948, 2962, 2999, 3004, 3029, 3031, 3042, 3044, 3044, 3075, 3088, 3089, 3094, 3107, 3116, 3121, 3128, 3132, 3155, 3171, 3195, 3498, 3503, 3583
Zero-point energy: 246.0 kcal/mol
Entropy at 298.15 K (vibrations below 60 cm^-1 counted as 60): 662.4 J/(mol K)
Rotational constants (GHz): 0.768, 0.109, 0.107

46
CC[C@H](N)c1cc(C=O)c(CC(=O)[C@@H]2C[C@@H](N(C)C)N2)cn1
H -1.7646 1.2372 -1.1260
H -1.7369 4.1701 0.7112
H -0.6059 3.2322 -0.2989
H 1.5376 -3.9838 -0.1756
H 0.9301 -6.4146 -1.9456
H 1.6128 -2.1068 -2.6040
C 0.0311 3.4716 1.8310
H 1.6897 5.6569 3.6928
H -0.2233 -5.5885 -0.9154
C -1.0047 3.3692 0.7013
H 1.1155 4.0787 4.2559
H -0.5069 6.4290 3.2904
C 1.0379 0.3197 -1.7195
C 0.6197 -2.0478 -2.1798
C 0.1412 -0.8567 -1.6455
H 2.2714 4.1843 2.9091
H 2.0657 -5.6382 0.1046
N 1.4186 -4.3491 -3.5886
C 0.2789 -4.5200 -2.6890
H -0.2481 1.7492 3.0383
H -0.5893 -4.9704 -3.1812
C -1.5150 2.1060 1.4410
C -1.1439 -0.8248 -1.0899
C 1.8113 -4.9160 -0.6693
H -2.8573 -2.0481 -0.7006
H 1.1225 -3.9133 -4.4528
H -2.5989 2.0325 1.5655
H 2.7006 -4.7290 -1.2682
O 0.7375 1.4506 -1.4083
H -1.6146 5.5390 2.2547
C -0.1866 -3.1826 -2.1653
N -1.4159 -3.1632 -1.6438
H -1.2127 4.8978 3.8547
C -1.8588 -2.0181 -1.1220
H 1.7929 -5.2564 -3.8346
H -2.7810 0.1741 -0.1688
N -0.7844 2.5149 2.6446
O -0.1131 0.1819 1.3033
H 0.9795 3.0270 1.5199
N 0.3289 4.7548 2.3933
C 1.4044 4.6577 3.3673
C -0.8156 5.4308 2.9838
H 2.0441 0.0949 -2.1127
C -1.0166 0.8221 0.8157
C 0.6670 -5.4394 -1.5266
C -1.7447 0.3846 -0.4463